**Computed bond dissociation enthalpies (isolated molecules, 298.15 K, from a machine-learned potential, ±0.5 kcal/mol)**

CC(=O)Nc1ncc(N)cn1

| bond | radicals formed | bond dissociation enthalpy (kcal/mol) |
| --- | --- | --- |
| C-N | CC([NH])=O + Nc1cn[c]nc1 | 111.9 |
| C-H | CC(=O)Nc1n[c]c(N)cn1 + hydrogen atom, [H] | 106.2 |
| C-N | CC(=O)Nc1nc[c]cn1 + amino radical, [NH2] | 104.9 |
| N-H | CC(=O)[N]c1ncc(N)cn1 + hydrogen atom, [H] | 100.6 |
| C-H | [CH2]C(=O)Nc1ncc(N)cn1 + hydrogen atom, [H] | 98.0 |
| N-H | CC(=O)Nc1ncc([NH])cn1 + hydrogen atom, [H] | 89.3 |
| C-C | methyl radical, [CH3] + Nc1cnc(N[C]=O)nc1 | 88.2 |
| C-N | acetyl radical, C[C]=O + [NH]c1ncc(N)cn1 | 86.4 |

CNc1cc(CSc2cccc(Cl)c2)c(CCO)cn1

| bond | radicals formed | bond dissociation enthalpy (kcal/mol) |
| --- | --- | --- |
| C-H | CNc1cc(CSc2[c]c(Cl)ccc2)c(CCO)cn1 + hydrogen atom, [H] | 115.0 |
| C-H | CNc1cc(CSc2cc[c]c(Cl)c2)c(CCO)cn1 + hydrogen atom, [H] | 114.6 |
| C-H | CNc1cc(CSc2[c]ccc(Cl)c2)c(CCO)cn1 + hydrogen atom, [H] | 114.1 |
| C-H | CNc1[c]c(CSc2cccc(Cl)c2)c(CCO)cn1 + hydrogen atom, [H] | 112.9 |
| C-H | CNc1cc(CSc2c[c]cc(Cl)c2)c(CCO)cn1 + hydrogen atom, [H] | 112.8 |
| C-H | CNc1cc(CSc2cccc(Cl)c2)c(CCO)[c]n1 + hydrogen atom, [H] | 106.9 |
| C-C | CNc1cc(CSc2cccc(Cl)c2)[c]cn1 + [CH2]CO | 105.1 |
| O-H | CNc1cc(CSc2cccc(Cl)c2)c(CC[O])cn1 + hydrogen atom, [H] | 104.8 |
| C-N | C[NH] + OCCc1cn[c]cc1CSc1cccc(Cl)c1 | 102.1 |
| C-Cl | CNc1cc(CSc2c[c]ccc2)c(CCO)cn1 + chlorine atom, [Cl] | 96.8 |
| C-C | CNc1c[c]c(CCO)cn1 + [CH2]Sc1cccc(Cl)c1 | 96.4 |
| C-H | CNc1cc(CSc2cccc(Cl)c2)c(C[CH]O)cn1 + hydrogen atom, [H] | 95.9 |
| C-O | [CH2]Cc1cnc(NC)cc1CSc1cccc(Cl)c1 + hydroxyl radical, [OH] | 94.9 |
| C-H | [CH2]Nc1cc(CSc2cccc(Cl)c2)c(CCO)cn1 + hydrogen atom, [H] | 91.9 |
| N-H | C[N]c1cc(CSc2cccc(Cl)c2)c(CCO)cn1 + hydrogen atom, [H] | 91.7 |
| C-H | CNc1cc(CSc2cccc(Cl)c2)c([CH]CO)cn1 + hydrogen atom, [H] | 89.2 |
| C-S | CNc1cc(C[S])c(CCO)cn1 + Clc1c[c]ccc1 | 88.8 |
| C-H | CNc1cc([CH]Sc2cccc(Cl)c2)c(CCO)cn1 + hydrogen atom, [H] | 84.4 |
| C-N | methyl radical, [CH3] + [NH]c1cc(CSc2cccc(Cl)c2)c(CCO)cn1 | 76.6 |
| C-C | [CH2]c1cnc(NC)cc1CSc1cccc(Cl)c1 + [CH2]O | 73.8 |
| C-S | [CH2]c1cc(NC)ncc1CCO + [S]c1cccc(Cl)c1 | 58.4 |

CSN1CCC(F)CC1=O

| bond | radicals formed | bond dissociation enthalpy (kcal/mol) |
| --- | --- | --- |
| C-F | CSN1CC[CH]CC1=O + fluorine atom, [F] | 114.6 |
| C-H | CSN1C[CH]C(F)CC1=O + hydrogen atom, [H] | 101.2 |
| C-H | CSN1CC[C](F)CC1=O + hydrogen atom, [H] | 99.5 |
| C-H | [CH2]SN1CCC(F)CC1=O + hydrogen atom, [H] | 96.1 |
| C-H | CSN1CCC(F)[CH]C1=O + hydrogen atom, [H] | 96.1 |
| C-H | CSN1[CH]CC(F)CC1=O + hydrogen atom, [H] | 92.8 |
| N-S | C[S] + O=C1CC(F)CC[N]1 | 70.9 |
| C-S | methyl radical, [CH3] + O=C1CC(F)CCN1[S] | 66.1 |